**Bond strengths of CC(=O)SCc1ccncc1, calculated (isolated molecules, 298.15 K, machine-learned potential, ±2 kJ/mol)**

bond  radicals formed                             bond dissociation enthalpy (kJ/mol)
C-C   methyl radical ([CH3]) + O=[C]SCc1ccncc1    353
C-S   acetyl radical (C[C]=O) + [S]Cc1ccncc1      321
C-S   CC(=O)[S] + [CH2]c1ccncc1                   277
C-C   [CH2]SC(C)=O + [c]1ccncc1                   405
C-H   [CH2]C(=O)SCc1ccncc1 + hydrogen atom ([H])  406
C-H   CC(=O)S[CH]c1ccncc1 + hydrogen atom ([H])   357
C-H   CC(=O)SCc1[c]cncc1 + hydrogen atom ([H])    473
C-H   CC(=O)SCc1c[c]ncc1 + hydrogen atom ([H])    449